Computed proton affinities of CC(CN)CC#N (isolated molecules, 298.15 K, machine-learned potential, ±0.4 kcal/mol)

| ion formed | atom | proton affinity (kcal/mol) |
| --- | --- | --- |
| CC(C[NH3+])CC#N | N | 218.8 |